## Molecules in contact (computed, isolated molecules, best geometry found, against the relaxed molecules far apart, ±0.4 kJ/mol)

pair: binding energy (kJ/mol) | closest contact
O/N=C/Br with toluene, Cc1ccccc1: 22 | H···C 2.41 Å

21
O/N=C/Br and Cc1ccccc1, binding energy 22 kJ/mol
O -1.8726 0.7825 0.0969
N -2.5441 -0.3450 0.5660
C -3.7693 -0.0768 0.7452
Br -4.9007 -1.4244 1.3758
H -0.9704 0.4570 -0.0156
H -4.2243 0.8875 0.5588
C 1.9046 0.7696 1.7397
C 1.4345 0.2413 0.4140
C 0.8870 -1.0393 0.3102
C 0.4675 -1.5405 -0.9183
C 0.5906 -0.7662 -2.0669
C 1.1292 0.5131 -1.9764
C 1.5444 1.0112 -0.7454
H 1.2837 0.3962 2.5521
H 1.8792 1.8573 1.7600
H 2.9308 0.4565 1.9359
H 0.7725 -1.6417 1.2018
H 0.0299 -2.5269 -0.9723
H 0.2584 -1.1505 -3.0201
H 1.2170 1.1275 -2.8611
H 1.9519 2.0116 -0.6805